**Reaction enthalpies from bond strengths, calculated (isolated molecules, 298.15 K, bond dissociation enthalpies in kJ/mol, ±2 kJ/mol)**

CC(=O)c1cc2ccc(Br)cc2o1 + Cl (hydrogen chloride) → CC(=O)Cl (acetyl chloride) + Brc1ccc2ccoc2c1; broken C-C in CC(=O)c1cc2ccc(Br)cc2o1 442.9, Cl-H in Cl (hydrogen chloride) 431.1; formed C-Cl in CC(=O)Cl (acetyl chloride) 352.4, C-H in Brc1ccc2ccoc2c1 501.2; ΔH 874.0 - 853.6 = 20.4 kJ/mol